**Computed reaction enthalpies from bond strengths (isolated molecules, 298.15 K, bond dissociation enthalpies in kJ/mol, ±1.9 kJ/mol)**

CC(C)(Br)CCO + hydrogen sulfide (S) -> CC(C)(S)Br + ethanol (CCO): ΔH 24.5 kJ/mol
  broken: C-C in CC(C)(Br)CCO 365.6, S-H in hydrogen sulfide (S) 380.5
  formed: C-S in CC(C)(S)Br 295.3, C-H in ethanol (CCO) 426.3